# Geometry and vibrations (computed, isolated molecules, Å, at the energy minimum)

## COC(=O)[C@@H]1[C@@H](C#N)[C@H](C=O)[C@@H]1OC, C9H11NO4

Harmonic vibrations (cm^-1): 32, 46, 85, 94, 107, 131, 150, 152, 170, 179, 196, 219, 262, 320, 334, 406, 440, 467, 517, 565, 633, 676, 731, 810, 828, 872, 919, 967, 1020, 1033, 1038, 1066, 1072, 1093, 1159, 1176, 1186, 1192, 1200, 1221, 1240, 1249, 1273, 1290, 1310, 1339, 1380, 1398, 1414, 1479, 1487, 1498, 1503, 1506, 1520, 1774, 1787, 2290, 2990, 3021, 3038, 3070, 3078, 3102, 3121, 3134, 3155, 3158, 3189
Zero-point energy: 512 kJ/mol
Entropy at 298.15 K (vibrations below 60 cm^-1 counted as 60): 504.9 J/(mol K)
Rotational constants (GHz): 0.806, 0.567, 0.548

25
COC(=O)[C@@H]1[C@@H](C#N)[C@H](C=O)[C@@H]1OC C9H11NO4
C -1.11 -0.41 -0.04
H 1.28 1.64 -3.08
O 1.18 -0.89 0.95
C -0.35 0.95 1.51
H -1.34 1.81 -0.27
C -0.35 -0.50 -1.34
C -2.82 1.09 1.03
H 1.78 -0.04 -2.76
C -1.48 1.02 0.46
H 0.81 -2.72 0.04
C 0.84 1.83 1.19
C -0.14 -0.55 1.19
O -0.16 -1.55 -1.91
C 1.38 -2.30 0.86
O 0.12 0.68 -1.74
H 0.36 0.27 -3.77
H 1.77 1.57 1.70
H -0.63 1.15 2.54
O 0.77 2.78 0.45
N -3.87 1.11 1.51
H 2.44 -2.45 0.69
H 1.09 -2.78 1.80
C 0.94 0.63 -2.92
H -1.92 -1.13 -0.07
H -0.58 -1.20 1.96

## Cc1nncn1C(F)F, C4H5F2N3

Harmonic vibrations (cm^-1): 42, 116, 138, 179, 257, 370, 399, 473, 601, 664, 688, 706, 828, 830, 957, 1010, 1042, 1076, 1125, 1135, 1221, 1267, 1324, 1381, 1414, 1439, 1461, 1492, 1501, 1549, 1590, 3062, 3132, 3138, 3168, 3266
Zero-point energy: 263 kJ/mol
Entropy at 298.15 K (vibrations below 60 cm^-1 counted as 60): 372.1 J/(mol K)
Rotational constants (GHz): 2.828, 1.420, 1.142

14
Cc1nncn1C(F)F C4H5F2N3
N 1.43 1.56 1.22
H 0.03 -2.26 0.13
F -0.15 -0.72 -2.11
N 0.15 0.58 -0.26
H 0.02 -2.04 1.89
C 0.87 1.70 0.05
C 0.31 -0.26 0.82
F -1.89 0.13 -1.15
C -0.60 0.37 -1.45
H 0.95 2.55 -0.59
H -1.38 -1.55 0.91
N 1.08 0.31 1.70
H -0.53 1.24 -2.09
C -0.29 -1.61 0.94

## C=C(C)[C@@H]1CC[C@@H]1SC, C8H14S

Harmonic vibrations (cm^-1): 64, 87, 112, 145, 173, 183, 193, 240, 326, 358, 385, 479, 561, 614, 692, 738, 747, 772, 897, 914, 921, 944, 975, 977, 984, 996, 1024, 1055, 1071, 1085, 1111, 1190, 1231, 1249, 1265, 1268, 1281, 1298, 1357, 1394, 1416, 1448, 1476, 1480, 1488, 1491, 1499, 1502, 1705, 3021, 3026, 3039, 3057, 3070, 3079, 3088, 3120, 3123, 3125, 3140, 3144, 3149, 3237
Zero-point energy: 528 kJ/mol
Entropy at 298.15 K (vibrations below 60 cm^-1 counted as 60): 422.3 J/(mol K)
Rotational constants (GHz): 1.976, 1.059, 0.848

23
C=C(C)[C@@H]1CC[C@@H]1SC C8H14S
C 0.30 0.82 1.66
H -3.77 -0.29 -1.33
H 2.27 -2.39 -1.32
C 0.92 0.34 0.33
H 1.71 1.04 0.03
H 1.08 -1.26 -1.97
C -0.66 1.70 0.83
H -2.70 0.86 -2.14
H 2.69 -0.69 -1.55
H 1.84 -2.95 0.96
H -0.24 0.02 2.15
C -0.38 0.80 -0.39
H -1.69 1.79 1.16
H -3.25 1.16 -0.47
H -0.26 1.29 -1.36
S -1.55 -0.56 -0.56
C 1.46 -1.95 1.13
H 1.12 -1.70 2.12
C -2.94 0.40 -1.19
C 1.90 -1.38 -1.25
H -0.25 2.70 0.67
H 0.96 1.31 2.37
C 1.42 -1.06 0.14